Enthalpies of homolysis, computed (gas phase, 298.15 K, some bonds left out, ±0.02 eV):

**CC(=O)CCc1cccc(CN)c1**

{"bond": "C-C", "radicals_formed": "methyl radical, [CH3] + NCc1cccc(CC[C]=O)c1", "enthalpy_of_homolysis_ev": 3.674}
{"bond": "C-C", "radicals_formed": "acetyl radical, C[C]=O + [CH2]Cc1cccc(CN)c1", "enthalpy_of_homolysis_ev": 3.667}
{"bond": "C-C", "radicals_formed": "[CH2]C(C)=O + [CH2]c1cccc(CN)c1", "enthalpy_of_homolysis_ev": 3.141}
{"bond": "C-C", "radicals_formed": "[CH2]CC(C)=O + NCc1c[c]ccc1", "enthalpy_of_homolysis_ev": 4.469}
{"bond": "C-C", "radicals_formed": "CC(=O)CCc1c[c]ccc1 + [CH2]N", "enthalpy_of_homolysis_ev": 4.121}
{"bond": "C-N", "radicals_formed": "[CH2]c1cccc(CCC(C)=O)c1 + amino radical, [NH2]", "enthalpy_of_homolysis_ev": 3.171}
{"bond": "C-H", "radicals_formed": "[CH2]C(=O)CCc1cccc(CN)c1 + hydrogen atom, [H]", "enthalpy_of_homolysis_ev": 4.174}
{"bond": "C-H", "radicals_formed": "CC(=O)[CH]Cc1cccc(CN)c1 + hydrogen atom, [H]", "enthalpy_of_homolysis_ev": 3.983}
{"bond": "C-H", "radicals_formed": "CC(=O)C[CH]c1cccc(CN)c1 + hydrogen atom, [H]", "enthalpy_of_homolysis_ev": 3.847}
{"bond": "C-H", "radicals_formed": "CC(=O)CCc1[c]ccc(CN)c1 + hydrogen atom, [H]", "enthalpy_of_homolysis_ev": 4.874}
{"bond": "C-H", "radicals_formed": "CC(=O)CCc1c[c]cc(CN)c1 + hydrogen atom, [H]", "enthalpy_of_homolysis_ev": 4.865}
{"bond": "C-H", "radicals_formed": "CC(=O)CCc1cc[c]c(CN)c1 + hydrogen atom, [H]", "enthalpy_of_homolysis_ev": 4.885}
{"bond": "C-H", "radicals_formed": "CC(=O)CCc1cccc([CH]N)c1 + hydrogen atom, [H]", "enthalpy_of_homolysis_ev": 3.492}
{"bond": "N-H", "radicals_formed": "CC(=O)CCc1cccc(C[NH])c1 + hydrogen atom, [H]", "enthalpy_of_homolysis_ev": 4.350}
{"bond": "C-H", "radicals_formed": "CC(=O)CCc1[c]c(CN)ccc1 + hydrogen atom, [H]", "enthalpy_of_homolysis_ev": 4.892}

**C#CC1CCC(S)C1**

{"bond": "C-C", "radicals_formed": "[C]#C + SC1C[CH]CC1", "enthalpy_of_homolysis_ev": 5.269}
{"bond": "C-S", "radicals_formed": "C#CC1C[CH]CC1 + sulfanyl radical, [SH]", "enthalpy_of_homolysis_ev": 3.096}
{"bond": "C-H", "radicals_formed": "[C]#CC1CCC(S)C1 + hydrogen atom, [H]", "enthalpy_of_homolysis_ev": 5.774}
{"bond": "C-H", "radicals_formed": "C#C[C]1CCC(S)C1 + hydrogen atom, [H]", "enthalpy_of_homolysis_ev": 3.681}
{"bond": "C-H", "radicals_formed": "C#CC1[CH]CC(S)C1 + hydrogen atom, [H]", "enthalpy_of_homolysis_ev": 4.229}
{"bond": "C-H", "radicals_formed": "C#CC1C[CH]C(S)C1 + hydrogen atom, [H]", "enthalpy_of_homolysis_ev": 4.168}
{"bond": "C-H", "radicals_formed": "C#CC1CC[C](S)C1 + hydrogen atom, [H]", "enthalpy_of_homolysis_ev": 3.936}
{"bond": "S-H", "radicals_formed": "C#CC1CCC([S])C1 + hydrogen atom, [H]", "enthalpy_of_homolysis_ev": 3.794}
{"bond": "C-H", "radicals_formed": "C#CC1[CH]C(S)CC1 + hydrogen atom, [H]", "enthalpy_of_homolysis_ev": 4.221}

**CCC(=O)OO[N+](=O)[O-]**

{"bond": "C-C", "radicals_formed": "methyl radical, [CH3] + [CH2]C(=O)OO[N+](=O)[O-]", "enthalpy_of_homolysis_ev": 3.788}
{"bond": "O-O", "radicals_formed": "CCC([O])=O + [O][N+](=O)[O-]", "enthalpy_of_homolysis_ev": 1.326}
{"bond": "C-H", "radicals_formed": "[CH2]CC(=O)OO[N+](=O)[O-] + hydrogen atom, [H]", "enthalpy_of_homolysis_ev": 4.441}
{"bond": "C-H", "radicals_formed": "C[CH]C(=O)OO[N+](=O)[O-] + hydrogen atom, [H]", "enthalpy_of_homolysis_ev": 4.064}
{"bond": "N-O", "radicals_formed": "CCC(=O)O[O] + O=[N+][O-]", "enthalpy_of_homolysis_ev": 1.233}

**Cc1cc(Br)cc(-c2ccccc2)c1**

{"bond": "C-C", "radicals_formed": "methyl radical, [CH3] + Brc1c[c]cc(-c2ccccc2)c1", "enthalpy_of_homolysis_ev": 4.489}
{"bond": "C-Br", "radicals_formed": "Cc1c[c]cc(-c2ccccc2)c1 + bromine atom, [Br]", "enthalpy_of_homolysis_ev": 3.567}
{"bond": "C-C", "radicals_formed": "Cc1c[c]cc(Br)c1 + phenyl radical, [c]1ccccc1", "enthalpy_of_homolysis_ev": 5.118}
{"bond": "C-H", "radicals_formed": "[CH2]c1cc(Br)cc(-c2ccccc2)c1 + hydrogen atom, [H]", "enthalpy_of_homolysis_ev": 3.899}
{"bond": "C-H", "radicals_formed": "Cc1[c]c(Br)cc(-c2ccccc2)c1 + hydrogen atom, [H]", "enthalpy_of_homolysis_ev": 4.952}
{"bond": "C-H", "radicals_formed": "Cc1cc(Br)[c]c(-c2ccccc2)c1 + hydrogen atom, [H]", "enthalpy_of_homolysis_ev": 4.950}
{"bond": "C-H", "radicals_formed": "Cc1cc(Br)cc(-c2[c]cccc2)c1 + hydrogen atom, [H]", "enthalpy_of_homolysis_ev": 4.879}
{"bond": "C-H", "radicals_formed": "Cc1cc(Br)cc(-c2c[c]ccc2)c1 + hydrogen atom, [H]", "enthalpy_of_homolysis_ev": 4.885}
{"bond": "C-H", "radicals_formed": "Cc1cc(Br)cc(-c2cc[c]cc2)c1 + hydrogen atom, [H]", "enthalpy_of_homolysis_ev": 4.901}
{"bond": "C-H", "radicals_formed": "Cc1[c]c(-c2ccccc2)cc(Br)c1 + hydrogen atom, [H]", "enthalpy_of_homolysis_ev": 4.903}

**COCc1nn[nH]c1S(C)(=O)=O**

{"bond": "C-O", "radicals_formed": "methyl radical, [CH3] + CS(=O)(=O)c1[nH]nnc1C[O]", "enthalpy_of_homolysis_ev": 3.693}
{"bond": "C-O", "radicals_formed": "methoxy radical, C[O] + [CH2]c1nn[nH]c1S(C)(=O)=O", "enthalpy_of_homolysis_ev": 3.302}
{"bond": "C-C", "radicals_formed": "[CH2]OC + CS(=O)(=O)c1[c]nn[nH]1", "enthalpy_of_homolysis_ev": 4.805}
{"bond": "C-S", "radicals_formed": "COCc1[c][nH]nn1 + C[S](=O)=O", "enthalpy_of_homolysis_ev": 3.900}
{"bond": "C-S", "radicals_formed": "COCc1nn[nH]c1[S](=O)=O + methyl radical, [CH3]", "enthalpy_of_homolysis_ev": 3.281}
{"bond": "C-H", "radicals_formed": "[CH2]OCc1nn[nH]c1S(C)(=O)=O + hydrogen atom, [H]", "enthalpy_of_homolysis_ev": 4.208}
{"bond": "C-H", "radicals_formed": "CO[CH]c1nn[nH]c1S(C)(=O)=O + hydrogen atom, [H]", "enthalpy_of_homolysis_ev": 3.759}
{"bond": "N-H", "radicals_formed": "COCC1=C(S(C)(=O)=O)[N]N=N1 + hydrogen atom, [H]", "enthalpy_of_homolysis_ev": 4.803}
{"bond": "C-H", "radicals_formed": "[CH2]S(=O)(=O)c1[nH]nnc1COC + hydrogen atom, [H]", "enthalpy_of_homolysis_ev": 4.526}

**C=CS(=O)(=O)CCc1cccs1**

{"bond": "C-S", "radicals_formed": "vinyl radical, [CH]=C + O=[S](=O)CCc1cccs1", "enthalpy_of_homolysis_ev": 3.474}
{"bond": "C-S", "radicals_formed": "C=C[S](=O)=O + [CH2]Cc1cccs1", "enthalpy_of_homolysis_ev": 3.180}
{"bond": "C-C", "radicals_formed": "[CH2]S(=O)(=O)C=C + [CH2]c1cccs1", "enthalpy_of_homolysis_ev": 3.422}
{"bond": "C-C", "radicals_formed": "[CH2]CS(=O)(=O)C=C + [c]1cccs1", "enthalpy_of_homolysis_ev": 4.696}
{"bond": "C-H", "radicals_formed": "[CH]=CS(=O)(=O)CCc1cccs1 + hydrogen atom, [H]", "enthalpy_of_homolysis_ev": 4.813}
{"bond": "C-H", "radicals_formed": "C=[C]S(=O)(=O)CCc1cccs1 + hydrogen atom, [H]", "enthalpy_of_homolysis_ev": 4.840}
{"bond": "C-H", "radicals_formed": "C=CS(=O)(=O)[CH]Cc1cccs1 + hydrogen atom, [H]", "enthalpy_of_homolysis_ev": 4.344}
{"bond": "C-H", "radicals_formed": "C=CS(=O)(=O)C[CH]c1cccs1 + hydrogen atom, [H]", "enthalpy_of_homolysis_ev": 3.671}
{"bond": "C-H", "radicals_formed": "C=CS(=O)(=O)CCc1[c]ccs1 + hydrogen atom, [H]", "enthalpy_of_homolysis_ev": 5.040}
{"bond": "C-H", "radicals_formed": "C=CS(=O)(=O)CCc1c[c]cs1 + hydrogen atom, [H]", "enthalpy_of_homolysis_ev": 5.015}
{"bond": "C-H", "radicals_formed": "C=CS(=O)(=O)CCc1cc[c]s1 + hydrogen atom, [H]", "enthalpy_of_homolysis_ev": 5.106}

**C=C(CF)C1CO1**

{"bond": "C-C", "radicals_formed": "C=[C]C1CO1 + [CH2]F", "enthalpy_of_homolysis_ev": 4.386}
{"bond": "C-F", "radicals_formed": "[CH2]C(=C)C1CO1 + fluorine atom, [F]", "enthalpy_of_homolysis_ev": 4.259}
{"bond": "C-C", "radicals_formed": "C=[C]CF + [CH]1CO1", "enthalpy_of_homolysis_ev": 4.640}
{"bond": "C-H", "radicals_formed": "[CH]=C(CF)C1CO1 + hydrogen atom, [H]", "enthalpy_of_homolysis_ev": 4.891}
{"bond": "C-H", "radicals_formed": "C=C([CH]F)C1CO1 + hydrogen atom, [H]", "enthalpy_of_homolysis_ev": 3.737}
{"bond": "C-H", "radicals_formed": "C=C(CF)[C]1CO1 + hydrogen atom, [H]", "enthalpy_of_homolysis_ev": 4.115}
{"bond": "C-H", "radicals_formed": "C=C(CF)C1[CH]O1 + hydrogen atom, [H]", "enthalpy_of_homolysis_ev": 4.488}

**O=C(NC(C(F)(F)F)C(F)(F)F)c1ccccc1**

{"bond": "C-N", "radicals_formed": "O=[C]c1ccccc1 + [NH]C(C(F)(F)F)C(F)(F)F", "enthalpy_of_homolysis_ev": 4.261}
{"bond": "C-N", "radicals_formed": "[NH]C(=O)c1ccccc1 + FC(F)(F)[CH]C(F)(F)F", "enthalpy_of_homolysis_ev": 4.194}
{"bond": "C-C", "radicals_formed": "O=C(N[CH]C(F)(F)F)c1ccccc1 + F[C](F)F", "enthalpy_of_homolysis_ev": 3.775}
{"bond": "C-F", "radicals_formed": "O=C(NC([C](F)F)C(F)(F)F)c1ccccc1 + fluorine atom, [F]", "enthalpy_of_homolysis_ev": 5.473}
{"bond": "C-C", "radicals_formed": "O=[C]NC(C(F)(F)F)C(F)(F)F + phenyl radical, [c]1ccccc1", "enthalpy_of_homolysis_ev": 4.497}
{"bond": "N-H", "radicals_formed": "O=C([N]C(C(F)(F)F)C(F)(F)F)c1ccccc1 + hydrogen atom, [H]", "enthalpy_of_homolysis_ev": 4.755}
{"bond": "C-H", "radicals_formed": "O=C(N[C](C(F)(F)F)C(F)(F)F)c1ccccc1 + hydrogen atom, [H]", "enthalpy_of_homolysis_ev": 4.330}
{"bond": "C-H", "radicals_formed": "O=C(NC(C(F)(F)F)C(F)(F)F)c1[c]cccc1 + hydrogen atom, [H]", "enthalpy_of_homolysis_ev": 4.810}
{"bond": "C-H", "radicals_formed": "O=C(NC(C(F)(F)F)C(F)(F)F)c1c[c]ccc1 + hydrogen atom, [H]", "enthalpy_of_homolysis_ev": 4.907}
{"bond": "C-H", "radicals_formed": "O=C(NC(C(F)(F)F)C(F)(F)F)c1cc[c]cc1 + hydrogen atom, [H]", "enthalpy_of_homolysis_ev": 4.905}